Computed acidities (isolated molecules, 298.15 K, ±1.9 kJ/mol)

C=COCC(=C)CO:

ion formed	atom	deprotonation enthalpy (kJ/mol)
C=COCC(=C)C[O-]	O	1536.7

C=COCC(=C)O:

ion formed	atom	deprotonation enthalpy (kJ/mol)
C=COCC(=C)[O-]	O	1467.4

C=COCC(=C)S:

ion formed	atom	deprotonation enthalpy (kJ/mol)
C=COCC(=C)[S-]	S	1419.5

C=COCC(=C)S(C)=O:

ion formed	atom	deprotonation enthalpy (kJ/mol)
C=COCC(=C)S([CH2-])=O	C	1536.4